Computed electron affinities of radicals (gas phase, 298.15 K, machine-learned potential, ±2 kJ/mol):

radical: anion, electron affinity (kJ/mol)
- [CH2]C(=O)Nc1ccsn1: [CH2-]C(=O)Nc1ccsn1, 201.9
- CC(=O)[N]c1ccsn1: CC(=O)[N-]c1ccsn1, 287.0
- [CH2]C(=O)Nc1cn(C(=O)c2cc(F)ccc2Sc2nnno2)nn1: [CH2-]C(=O)Nc1cn(C(=O)c2cc(F)ccc2Sc2nnno2)nn1, 224.1
- CC(=O)[N]c1cn(C(=O)c2cc(F)ccc2Sc2nnno2)nn1: CC(=O)[N-]c1cn(C(=O)c2cc(F)ccc2Sc2nnno2)nn1, 340.9
- [CH2]C(=O)Nc1cn[nH]n1: [CH2-]C(=O)Nc1cn[nH]n1, 191.7
- CC(=O)[N]c1cn[nH]n1: CC(=O)[N-]c1cn[nH]n1, 284.2
- CC(=O)NC1=N[N]N=C1: CC(=O)Nc1cn[n-]n1, 316.3